Computed bond dissociation enthalpies of CC(=O)OCC(=O)NCCc1ccccc1 (isolated molecules, 298.15 K, machine-learned potential, ±0.6 kcal/mol)

bond: radicals formed, bond dissociation enthalpy (kcal/mol)
- C-C: [CH2]NC(=O)COC(C)=O + benzyl radical ([CH2]c1ccccc1), 72.7
- C-O: CC([O])=O + [CH2]C(=O)NCCc1ccccc1, 84.6
- C-C: [CH2]OC(C)=O + O=[C]NCCc1ccccc1, 86.9
- C-H: CC(=O)OCC(=O)NC[CH]c1ccccc1 + hydrogen atom ([H]), 91.2
- C-H: CC(=O)OCC(=O)N[CH]Cc1ccccc1 + hydrogen atom ([H]), 92.7
- C-H: CC(=O)O[CH]C(=O)NCCc1ccccc1 + hydrogen atom ([H]), 92.8
- C-C: methyl radical ([CH3]) + O=[C]OCC(=O)NCCc1ccccc1, 94.4
- C-O: acetyl radical (C[C]=O) + [O]CC(=O)NCCc1ccccc1, 98.4
- C-H: [CH2]C(=O)OCC(=O)NCCc1ccccc1 + hydrogen atom ([H]), 98.7
- C-N: CC(=O)OCC([NH])=O + [CH2]Cc1ccccc1, 99.4
- C-N: CC(=O)OC[C]=O + [NH]CCc1ccccc1, 99.6
- C-C: [CH2]CNC(=O)COC(C)=O + phenyl radical ([c]1ccccc1), 104.8
- N-H: CC(=O)OCC(=O)[N]CCc1ccccc1 + hydrogen atom ([H]), 109.8
- C-H: CC(=O)OCC(=O)NCCc1[c]cccc1 + hydrogen atom ([H]), 112.4
- C-H: CC(=O)OCC(=O)NCCc1c[c]ccc1 + hydrogen atom ([H]), 112.6
- C-H: CC(=O)OCC(=O)NCCc1cc[c]cc1 + hydrogen atom ([H]), 113.0